## Reaction enthalpies from bond strengths (computed, isolated molecules, 298.15 K, bond dissociation enthalpies in kJ/mol, machine-learned potential, ±2 kJ/mol)

CCN1CCC(C(=O)O)CC1 + Cl → O=C(O)C1CCN(CCCl)CC1 + [H][H]: ΔH 71 kJ/mol
  broken: C-H in CCN1CCC(C(=O)O)CC1 423, Cl-H in Cl 431
  formed: C-Cl in O=C(O)C1CCN(CCCl)CC1 348, H-H in [H][H] 435